Calculated bonds broken and formed (isolated molecules, 298.15 K, bond dissociation enthalpies in kcal/mol, from a machine-learned potential, ±0.5 kcal/mol):

CC#CCCCC=O + Br -> O=CBr + CC#CCCC; broken C-C in CC#CCCCC=O 84.4, Br-H in Br 87.2; formed C-Br in O=CBr 67.7, C-H in CC#CCCC 101.5; ΔH 171.6 - 169.2 = 2.4 kcal/mol

CC#CCCCCl + Br -> CC#CCCC(Cl)Br + [H][H]; broken C-H in CC#CCCCCl 98.2, Br-H in Br 87.2; formed C-Br in CC#CCCC(Cl)Br 66.1, H-H in [H][H] 104.1; ΔH 185.4 - 170.2 = 15.2 kcal/mol

CC(=O)CCCCC(C)(C)C + [H][H] -> CC(C)(C)CCCCC=O + C; broken C-C in CC(=O)CCCCC(C)(C)C 84.4, H-H in [H][H] 104.1; formed C-H in CC(C)(C)CCCCC=O 89.2, C-H in C 104.7; ΔH 188.5 - 193.9 = -5.4 kcal/mol

CC(=O)CCCCC(C)C + ClCl -> CC(C)CCCl + CC(=O)CCCl; broken C-C in CC(=O)CCCCC(C)C 88.9, Cl-Cl in ClCl 57.8; formed C-Cl in CC(C)CCCl 85.2, C-Cl in CC(=O)CCCl 84.4; ΔH 146.7 - 169.6 = -22.9 kcal/mol

CC(=O)CCCCNC(C)=O + CCl -> CCCC(C)=O + CC(=O)NCCCl; broken C-C in CC(=O)CCCCNC(C)=O 91.5, C-Cl in CCl 83.6; formed C-C in CCCC(C)=O 89.5, C-Cl in CC(=O)NCCCl 86.4; ΔH 175.1 - 175.9 = -0.8 kcal/mol

CC(=O)CCCF + ClCl -> CCl + O=C(Cl)CCCF; broken C-C in CC(=O)CCCF 85.1, Cl-Cl in ClCl 57.8; formed C-Cl in CCl 83.6, C-Cl in O=C(Cl)CCCF 84.7; ΔH 142.9 - 168.3 = -25.4 kcal/mol

CC(=O)NCCCC(C)(C)C + O -> CC(=O)O + CC(C)(C)CCCN; broken C-N in CC(=O)NCCCC(C)(C)C 96.2, O-H in O 118.6; formed C-O in CC(=O)O 109.3, N-H in CC(C)(C)CCCN 99.3; ΔH 214.8 - 208.6 = 6.2 kcal/mol